**Bonds broken and formed, computed (isolated molecules, 298.15 K, bond dissociation enthalpies in kJ/mol, from a machine-learned potential, ±2 kJ/mol)**

O=CCOP(=O)(O)OP(=O)(O)O + hydrogen fluoride (F) -> O=CF + COP(=O)(O)OP(=O)(O)O; broken C-C in O=CCOP(=O)(O)OP(=O)(O)O 364.1, F-H in hydrogen fluoride (F) 570.3; formed C-F in O=CF 504.0, C-H in COP(=O)(O)OP(=O)(O)O 433.6; ΔH 934.4 - 937.6 = -3.2 kJ/mol